## Reaction enthalpies from bond strengths (calculated, gas phase, 298.15 K, bond dissociation enthalpies in kcal/mol, from a machine-learned potential, ±0.5 kcal/mol)

O=CC#CCF + water, O -> OC#CCF + formaldehyde, C=O
Broken: C-C in O=CC#CCF 114.8, O-H in water, O 118.6
Formed: C-O in OC#CCF 123.0, C-H in formaldehyde, C=O 88.1
ΔH = 233.4 - 211.1 = 22.3 kcal/mol

O=C(O)c1ccccc1C(=O)O + hydrogen sulfide, S -> O=C(O)c1ccccc1S + formic acid, O=CO
Broken: C-C in O=C(O)c1ccccc1C(=O)O 100.8, S-H in hydrogen sulfide, S 90.9
Formed: C-S in O=C(O)c1ccccc1S 88.0, C-H in formic acid, O=CO 98.4
ΔH = 191.7 - 186.4 = 5.3 kcal/mol

CSCC#CCBr + chloromethane, CCl -> methane, C + CSC(Cl)C#CCBr
Broken: H-C in CSCC#CCBr 81.4, C-Cl in chloromethane, CCl 83.6
Formed: H-C in methane, C 104.7, C-Cl in CSC(Cl)C#CCBr 62.3
ΔH = 165.0 - 167.0 = -2.0 kcal/mol

C=C(COC)C1CO1 + ammonia, N -> CON + isopropenyloxirane, C=C(C)C1CO1
Broken: O-C in C=C(COC)C1CO1 71.4, N-H in ammonia, N 107.2
Formed: O-N in CON 55.3, C-H in isopropenyloxirane, C=C(C)C1CO1 88.2
ΔH = 178.6 - 143.5 = 35.1 kcal/mol